A relaxed molecule, computed positions (Å). Atoms in the order of the SMILES, hydrogens last

Cc1ccc([C@@H](O)/C=C/CO)cc1

| atom | x (Å) | y (Å) | z (Å) |
| --- | --- | --- | --- |
| C1 | 0.818 | -3.993 | 1.717 |
| C2 | 0.868 | -2.627 | 1.092 |
| C3 | 0.543 | -1.489 | 1.830 |
| C4 | 0.574 | -0.229 | 1.246 |
| C5 | 0.933 | -0.075 | -0.092 |
| C6 | 0.917 | 1.300 | -0.712 |
| O7 | 1.787 | 1.290 | -1.839 |
| C8 | -0.473 | 1.679 | -1.132 |
| C9 | -1.128 | 2.745 | -0.670 |
| C10 | -2.523 | 3.097 | -1.078 |
| O11 | -3.415 | 3.083 | 0.030 |
| C12 | 1.260 | -1.205 | -0.835 |
| C13 | 1.227 | -2.464 | -0.245 |
| H14 | 1.046 | -3.946 | 2.781 |
| H15 | -0.175 | -4.433 | 1.612 |
| H16 | 1.530 | -4.668 | 1.244 |
| H17 | 0.276 | -1.589 | 2.873 |
| H18 | 0.326 | 0.643 | 1.838 |
| H19 | 1.271 | 2.023 | 0.030 |
| H20 | 1.679 | 2.128 | -2.292 |
| H21 | -0.935 | 1.023 | -1.863 |
| H22 | -0.664 | 3.388 | 0.071 |
| H23 | -2.862 | 2.419 | -1.865 |
| H24 | -2.566 | 4.114 | -1.466 |
| H25 | -3.373 | 2.209 | 0.423 |
| H26 | 1.557 | -1.091 | -1.866 |
| H27 | 1.496 | -3.333 | -0.832 |

Bonds of each atom but hydrogen, with their lengths:
C1: C2 1.503, H14 1.089, H15 1.091, H16 1.089
C2: C1 1.503, C3 1.395, C13 1.394
C3: C2 1.395, C4 1.389, H17 1.081
C4: C3 1.389, C5 1.394, H18 1.083
C5: C4 1.394, C6 1.508, C12 1.391
C6: C5 1.508, O7 1.424, C8 1.501, H19 1.095
O7: C6 1.424, H20 0.959
C8: C6 1.501, C9 1.334, H21 1.085
C9: C8 1.334, C10 1.495, H22 1.085
C10: C9 1.495, O11 1.423, H23 1.093, H24 1.089
O11: C10 1.423, H25 0.959
C12: C5 1.391, C13 1.391, H26 1.079
C13: C2 1.394, C12 1.391, H27 1.083

C6 [C@@H]: H19, O7, C8 clockwise seen from C5
C8=C9 E: C6 and C10 on opposite sides